Tautomers (computed, isolated molecules, 298.15 K, from a machine-learned potential, ±2 kJ/mol)

tautomer A: tautomer B; ΔH (A to B) (kJ/mol); ΔG (A to B) (kJ/mol); B at equilibrium (%)
C=C(O)Oc1ccccc1S(C)(=O)=O: CC(=O)Oc1ccccc1S(C)(=O)=O; -92; -94; >99
C=C(O)Oc1ccccc1[N+](=O)[O-]: CC(=O)Oc1ccccc1[N+](=O)[O-]; -103; -106; >99